**Computed enthalpies of isomers (isolated molecules, 298.15 K)**

C10H18O2Si (±0.2 kcal/mol):

{"isomer": "C[Si](C)(C)/C=C\\[C@H]1C[C@H]1CC(=O)O", "relative_enthalpy_kcal_per_mol": 1.0}
{"isomer": "C[Si](C)(C)/C=C\\[C@H]1C[C@@H]1CC(=O)O", "relative_enthalpy_kcal_per_mol": 0.6}
{"isomer": "C[Si](C)(C)/C=C/[C@H]1C[C@@H]1CC(=O)O", "relative_enthalpy_kcal_per_mol": 0.3}
{"isomer": "C[Si](C)(C)/C=C/[C@H]1C[C@H]1CC(=O)O", "relative_enthalpy_kcal_per_mol": 0.0}

C7H12N2 (±0.4 kcal/mol):

{"isomer": "C#CC1CCN(N)CC1", "relative_enthalpy_kcal_per_mol": 69.7}
{"isomer": "C#CN1CCN(C)CC1", "relative_enthalpy_kcal_per_mol": 67.6}
{"isomer": "[N-]=[N+]=CC1CCCCC1", "relative_enthalpy_kcal_per_mol": 42.0}
{"isomer": "C[C@](N)(C#N)C1CCC1", "relative_enthalpy_kcal_per_mol": 28.4}
{"isomer": "Cc1nc(C(C)C)c[nH]1", "relative_enthalpy_kcal_per_mol": 0.0}

C11H15FN2O5 (±0.8 kcal/mol):

{"isomer": "COC(=O)OCC#CC(=O)[C@H]1[C@H](F)[C@@H](NO)C[C@@H]1N", "relative_enthalpy_kcal_per_mol": 69.6}
{"isomer": "N#Cc1[nH]c(OCO)c(F)c1OCOCCCCO", "relative_enthalpy_kcal_per_mol": 47.9}
{"isomer": "COC(=O)N(C(=O)N1CCC1)[C@H]1C[C@@H](C(=O)O)[C@@H]1F", "relative_enthalpy_kcal_per_mol": 0.0}

C9H13NO4 (±0.2 kcal/mol):

{"isomer": "CC(=O)N[C@H](O)[C@@H](O)Cc1ccco1", "relative_enthalpy_kcal_per_mol": 0.9}
{"isomer": "CC(=O)N[C@H](O)[C@H](O)Cc1ccco1", "relative_enthalpy_kcal_per_mol": 0.0}